Vibrations of C=C/C=C(/C(=O)c1ccncc1)c1ccccc1, C16H13NO (calculated, gas phase, harmonic):

Frequencies (harmonic, cm-1): 24, 39, 60, 65, 88, 112, 148, 173, 212, 226, 263, 301, 330, 381, 384, 412, 415, 461, 507, 538, 625, 636, 667, 674, 681, 714, 720, 744, 773, 790, 852, 864, 878, 892, 935, 941, 951, 979, 986, 992, 1004, 1008, 1008, 1017, 1032, 1049, 1083, 1092, 1103, 1107, 1174, 1182, 1202, 1236, 1240, 1255, 1289, 1311, 1322, 1355, 1356, 1382, 1439, 1457, 1478, 1526, 1533, 1604, 1614, 1626, 1641, 1651, 1664, 1716, 3149, 3162, 3174, 3177, 3178, 3179, 3184, 3190, 3199, 3209, 3210, 3212, 3246
Zero-point energy: 153.9 kcal/mol
Entropy at 298.15 K (vibrations below 60 cm^-1 counted as 60): 522.7 J/(mol K)
Rotational constants (GHz): 0.579, 0.339, 0.245